**Computed tautomers (isolated molecules, 298.15 K, ±0.6 kcal/mol)**

| tautomer A | tautomer B | ΔH (A to B) (kcal/mol) | ΔG (A to B) (kcal/mol) | B at equilibrium (%) |
| --- | --- | --- | --- | --- |
| CCc1ccc2ccc(O)cc2n1 | CCc1ccc2c(n1)=CC(=O)CC=2 | 28.9 | 28.0 | <1 |
| CCc1ccc2ccc(O)cc2n1 | CC=C1CC=C2C=CC(=O)CC2=N1 | 36.7 | 36.0 | <1 |
| CCc1ccc2ccc(O)cc2n1 | CC=c1ccc2c(n1)CC(O)=CC=2 | 34.8 | 34.1 | <1 |
| CCc1ccc2ccc(O)cc2n1 | CC=C1CC=c2ccc(O)cc2=N1 | 38.6 | 38.2 | <1 |